## Proton affinities, computed (gas phase, 298.15 K, ±2 kJ/mol)

### CSC(=O)CCC#N

ion formed: atom | proton affinity (kJ/mol)
- CSC(=[OH+])CCC#N: O | 825
- CSC(=O)CCC#[NH+]: N | 818
- C[SH+]C(=O)CCC#N: S | 778

### C=CCOCC=Cc1ccc(F)cc1

- C=CC[OH+]CC=Cc1ccc(F)cc1: O | 848

### Nc1cncc(Cl)c1

- Nc1c[nH+]cc(Cl)c1: N | 932
- [NH3+]c1cncc(Cl)c1: N | 834

### O=CN1CCC([N+](=O)[O-])CC1=O

- O=C1CC([N+](=O)[O-])CCN1C=[OH+]: O | 843
- O=CN1CCC([N+](=O)[O-])CC1=[OH+]: O | 829

### CS(=O)(=O)c1cccc(NC(=O)CS)c1

- CS(=O)(=O)c1cccc(NC(=[OH+])CS)c1: O | 863
- CS(=O)(=[OH+])c1cccc(NC(=O)CS)c1: O | 844